## Isomers of C7H9NO2S (calculated, isolated molecules, 298.15 K, from a machine-learned potential, ±0.02 eV)

| isomer | enthalpy above the lowest of these (eV) |
| --- | --- |
| CCOc1cc(/C=N/O)cs1 | 2.632 |
| CS(=O)(=O)C1=CCC[C@@H]1C#N | 1.505 |
| NC(=O)[C@@H](O)Cc1cccs1 | 0.000 |